## Calculated geometry (gas phase, Å, at the energy minimum)

23
C10H9F2NO
F 3.388 2.772 1.132
F 1.912 2.987 -0.461
C 1.391 1.556 1.325
C 2.466 2.096 0.403
C -0.850 -2.202 -1.023
C -0.983 -0.903 -0.535
H 0.854 -1.018 0.605
C 1.956 0.511 2.261
C -3.129 -0.870 -1.608
H 0.043 -2.776 -0.817
C 0.237 0.985 0.540
H 2.974 1.323 -0.168
C 0.103 -0.316 0.258
H -1.780 -3.761 -2.171
N -3.002 -2.113 -2.085
H -0.479 1.704 0.165
C -2.169 -0.231 -0.838
H 1.359 0.326 3.170
C -1.872 -2.754 -1.785
H -4.054 -0.363 -1.851
H 1.034 2.398 1.924
O 2.957 -0.120 2.033
H -2.359 0.768 -0.474

Structure: O=C[C@H](/C=C/c1ccncc1)C(F)F

24
C11H11NO
C 1.942 1.590 2.925
H 2.052 1.140 0.004
C -0.340 -0.482 -0.857
H 1.542 -1.209 -0.183
C -2.640 -0.164 -1.508
H 1.069 -0.600 -2.471
C 0.029 -0.469 -2.200
H -1.969 -0.367 0.525
C -1.682 -0.332 -0.516
H -3.681 -0.054 -1.236
H 2.685 -0.132 2.021
H -0.631 -0.284 -4.232
C 0.619 -0.492 2.540
N 2.073 2.515 3.607
C 1.269 0.761 0.655
C -0.928 -0.294 -3.193
H 0.462 1.493 0.701
H 0.937 -1.197 3.305
C 0.722 -0.592 0.200
O 0.213 -1.212 1.386
H -0.212 0.105 2.927
C 1.749 0.427 2.067
H -3.013 -0.010 -3.618
C -2.266 -0.140 -2.848

Structure: N#C[C@H]1CO[C@@H](c2ccccc2)C1

17
C6H8Cl2O
H 2.356 -0.571 -1.978
H 0.257 -2.028 1.194
H 0.387 1.088 0.540
O 0.742 -0.461 -0.769
C -0.174 0.406 -0.106
C -2.421 -0.359 0.577
C 1.692 0.144 -1.515
H -1.215 -1.978 2.194
H -3.083 -0.945 1.199
H -0.733 0.989 -0.841
C 1.841 1.456 -1.701
Cl 3.125 2.043 -2.697
Cl 0.443 -0.484 2.941
H -2.872 0.301 -0.151
C -0.468 -1.383 1.681
C -1.097 -0.442 0.707
H 1.220 2.224 -1.274

Structure: C=C(CCl)CO/C=C/Cl

17
C6H8Cl2O
Cl -0.405 2.761 -1.551
C 0.550 1.683 -0.478
C -1.325 0.013 -0.079
H -1.873 -0.496 0.718
H -2.031 0.520 -0.733
H -0.203 -2.067 0.775
H 1.047 0.973 -1.135
C -0.340 0.987 0.497
H 1.282 2.305 0.025
C 0.094 -1.829 -0.240
C 1.147 -2.434 -0.785
O -0.670 -0.942 -0.916
H 1.701 -3.188 -0.253
C -0.246 1.204 1.809
H 0.452 1.925 2.211
H -0.872 0.671 2.512
Cl 1.694 -2.085 -2.377

Structure: C=C(CCl)CO/C=C\Cl